Reaction enthalpies from bond strengths (calculated, gas phase, 298.15 K, bond dissociation enthalpies in kJ/mol, machine-learned potential, ±2 kJ/mol)

CC=NCOC(C)=O + BrBr → CC(=O)OCBr + CC=NBr
Broken: C-N in CC=NCOC(C)=O 317.2, Br-Br in BrBr 192.5
Formed: C-Br in CC(=O)OCBr 276.8, N-Br in CC=NBr 181.7
ΔH = 509.7 - 458.5 = 51.2 kJ/mol

CCC=NC + BrBr → Br + CCC=NCBr
Broken: H-C in CCC=NC 372.4, Br-Br in BrBr 192.5
Formed: H-Br in Br 364.7, C-Br in CCC=NCBr 245.4
ΔH = 564.9 - 610.1 = -45.2 kJ/mol

CCC=NCCF + ClCl → Cl + CCC=NC(Cl)CF
Broken: H-C in CCC=NCCF 370.7, Cl-Cl in ClCl 242.0
Formed: H-Cl in Cl 431.1, C-Cl in CCC=NC(Cl)CF 306.6
ΔH = 612.7 - 737.7 = -125.0 kJ/mol